## Bonds broken and formed, computed (gas phase, 298.15 K, bond dissociation enthalpies in kJ/mol, machine-learned potential, ±1.8 kJ/mol)

CCNCBr + F -> CCNCF + Br; broken C-Br in CCNCBr 288.3, F-H in F 570.3; formed C-F in CCNCF 470.3, Br-H in Br 364.7; ΔH 858.6 - 835.0 = 23.6 kJ/mol

CCNCC(C)=O + C -> CCNCC + CC=O; broken C-C in CCNCC(C)=O 318.8, C-H in C 438.0; formed C-C in CCNCC 343.9, C-H in CC=O 372.9; ΔH 756.8 - 716.8 = 40.0 kJ/mol